Bonds broken and formed, calculated (isolated molecules, 298.15 K, bond dissociation enthalpies in kcal/mol, machine-learned potential, ±0.5 kcal/mol):

CSCC(N)(O)CO + [H][H] → CO + CSCC(N)O: ΔH -1.3 kcal/mol
  broken: C-C in CSCC(N)(O)CO 83.1, H-H in [H][H] 104.1
  formed: C-H in CO 96.0, C-H in CSCC(N)O 92.5